**Geometry and vibrations of CC(C)(C)/C=C\C=C\C1CC1, C11H18, computed (isolated molecules, Å, at the energy minimum)**

Frequencies (harmonic, cm-1): 36, 52, 78, 109, 170, 197, 215, 250, 257, 293, 299, 312, 374, 383, 404, 423, 540, 562, 664, 747, 759, 784, 830, 832, 869, 912, 927, 948, 950, 961, 971, 1012, 1023, 1050, 1055, 1055, 1080, 1107, 1133, 1142, 1204, 1228, 1238, 1247, 1258, 1295, 1314, 1340, 1400, 1401, 1410, 1425, 1449, 1472, 1485, 1491, 1491, 1508, 1510, 1515, 1524, 1650, 1702, 3025, 3030, 3033, 3101, 3102, 3104, 3109, 3124, 3128, 3128, 3130, 3145, 3150, 3151, 3154, 3199, 3233, 3246
Zero-point energy: 685.5 kJ/mol
Entropy at 298.15 K (vibrations below 60 cm^-1 counted as 60): 462.9 J/(mol K)
Rotational constants (GHz): 2.380, 0.461, 0.434

29
CC(C)(C)/C=C\C=C\C1CC1
H 0.9502 -1.3171 2.7063
H -0.9400 -2.9879 -0.0599
H -2.3600 -2.8424 2.0144
H 1.5418 3.5471 -1.1335
H 0.4251 -1.9033 -0.2980
H 0.9528 1.9230 -3.6764
C -1.7881 -0.5080 0.7543
C 1.8595 3.1038 -2.0652
C -1.5789 -2.2473 2.4894
H 0.4790 -3.1113 0.9869
C -0.3122 0.6814 -0.9024
C 1.0178 1.9666 -2.5966
C -0.1707 -2.4132 0.4561
H -2.8110 -0.5751 1.1108
H 2.4217 1.2181 -1.0459
H -2.4207 0.9451 -0.5857
C -0.8071 -1.4342 1.4484
H -1.1278 2.0989 -2.2042
H -0.1636 0.0419 2.9024
C -1.5659 0.3779 -0.2320
H 3.1624 1.4144 -2.6943
H -2.0497 -1.5917 3.2230
C 2.3718 1.6915 -2.0144
H -0.9086 -2.9254 3.0183
C -0.2232 1.5860 -1.8893
H 0.5824 0.1565 -0.5988
C 0.2815 -0.6374 2.1751
H 0.8791 -0.0427 1.4867
H 2.3025 3.7848 -2.7755